## Isomers (computed, gas phase, 298.15 K)

### C6H12N2O2S (±0.009 eV)

isomer	enthalpy above the lowest of these (eV)
CS[C@@H]1CCC[C@H]([N+](=O)[O-])N1	0.149
CS[C@@H]1CCC[C@@H]([N+](=O)[O-])N1	0.000

### C8H7NO2 (±0.009 eV)

isomer	enthalpy above the lowest of these (eV)
O=Cc1ccc(/C=N\O)cc1	0.103
O=Cc1ccc(/C=N/O)cc1	0.000

### C14H20ClP (±0.011 eV)

isomer	enthalpy above the lowest of these (eV)
CP(C)[C@H]1CC[C@@H](c2ccc(Cl)cc2)CC1	0.123
CP(C)[C@H]1CC[C@H](c2ccc(Cl)cc2)CC1	0.000

### C20H34OS (±0.014 eV)

isomer	enthalpy above the lowest of these (eV)
C=C[C@@H]1[C@H]2CCCCC[C@@H]2CC[C@@H]1O[C@H]1CC[C@@H](C)C[C@H]1S	0.230
C=C[C@@H]1[C@@H]2CCCCC[C@@H]2CC[C@@H]1O[C@@H]1CC[C@H](C)C[C@H]1S	0.147
C=C[C@@H]1[C@H]2CCCCC[C@@H]2CC[C@@H]1O[C@@H]1CC[C@H](C)C[C@@H]1S	0.066
C=C[C@@H]1[C@H]2CCCCC[C@@H]2CC[C@H]1O[C@H]1CC[C@@H](C)C[C@@H]1S	0.000

### C11H10BrClN2OS (±0.03 eV)

isomer	enthalpy above the lowest of these (eV)
C#C/C(=C\c1nnc(Br)s1)[C@@H]1COC[C@H](Cl)C1	2.644
CCOCc1cnc2c(Cl)cc(Br)c(S)c2n1	0.000

### C11H10N2O2 (±0.03 eV)

isomer	enthalpy above the lowest of these (eV)
CC(=O)Cc1cc(-c2ccncc2)on1	0.728
CC(=O)Nc1cc(-c2ccccc2)on1	0.000

### C11H15NO (±0.01 eV)

isomer	enthalpy above the lowest of these (eV)
COc1ccc(/C=C\CCN)cc1	0.064
COc1ccc(/C=C/CCN)cc1	0.000

### C10H17F (±0.009 eV)

isomer	enthalpy above the lowest of these (eV)
CC(C)(C)/C(=C\CF)C1CC1	0.076
CC(C)(C)/C(=C/CF)C1CC1	0.000